**Conformers, computed (gas phase, atoms numbered as in the SMILES, hydrogens last, from a machine-learned potential, ±0.4 kJ/mol)**

O=C(Nc1cnc[nH]1)[C@@]12CCCC[C@@H]1CCNC2:

conformer: shape | relative energy (kJ/mol)
1: O1-C2-N3-C4 1°; C2-N3-C4-C5 178°; O1-C2-C9-C10 -155°; C2 on C9 axial; C18 on C9 equatorial; C15 on C14 axial; C2 on C9 equatorial; C10 on C9 axial; C13 on C14 equatorial; hydrogen bond N8-H···O1 2.03 Å | 0.00
2: O1-C2-N3-C4 -1°; C2-N3-C4-C5 -179°; O1-C2-C9-C10 39°; C2 on C9 axial; C18 on C9 equatorial; C15 on C14 axial; C2 on C9 equatorial; C10 on C9 axial; C13 on C14 equatorial; hydrogen bond N8-H···O1 2.03 Å | 2.54
3: O1-C2-N3-C4 2°; C2-N3-C4-C5 179°; O1-C2-C9-C10 -90°; C2 on C9 equatorial; C18 on C9 axial; C15 on C14 equatorial; C2 on C9 axial; C10 on C9 equatorial; C13 on C14 axial; hydrogen bond N8-H···O1 2.02 Å | 5.87
4: O1-C2-N3-C4 -1°; C2-N3-C4-C5 -179°; O1-C2-C9-C10 -23°; hydrogen bond N3-H···N17 1.93 Å; hydrogen bond N8-H···O1 2.04 Å | 16.81

O=C(Nc1cnc[nH]1)[C@@H]1CCOC[C@H]1CCCn1cc(Cl)nn1:

1: O1-C2-N3-C4 2°; C2-N3-C4-C5 178°; O1-C2-C9-C10 58°; C13-C14-C15-C16 51°; C14-C15-C16-C17 158°; hydrogen bond N8-H···O1 2.02 Å | 0.00
2: O1-C2-N3-C4 -2°; C2-N3-C4-C5 -173°; O1-C2-C9-C10 -124°; C13-C14-C15-C16 -158°; C14-C15-C16-C17 -176°; C2 on C9 equatorial; C15 on C14 equatorial; hydrogen bond N8-H···O1 2.06 Å | 3.60
3: O1-C2-N3-C4 2°; C2-N3-C4-C5 178°; O1-C2-C9-C10 15°; C13-C14-C15-C16 -67°; C14-C15-C16-C17 -175°; C2 on C9 axial; C15 on C14 axial; hydrogen bond N8-H···O1 2.04 Å | 11.35
4: O1-C2-N3-C4 -1°; C2-N3-C4-C5 -178°; O1-C2-C9-C10 -120°; C13-C14-C15-C16 -60°; C14-C15-C16-C17 -60°; C2 on C9 equatorial; C15 on C14 equatorial; hydrogen bond N8-H···O1 2.04 Å | 12.18
5: O1-C2-N3-C4 -2°; C2-N3-C4-C5 -179°; O1-C2-C9-C10 108°; C13-C14-C15-C16 -75°; C14-C15-C16-C17 176°; C2 on C9 axial; C15 on C14 axial; hydrogen bond N8-H···O1 2.05 Å | 16.92

O=C(Nc1cnc[nH]1)N1CCCC1:

1: O1-C2-N3-C4 -1°; C2-N3-C4-C5 -178°; O1-C2-N9-C10 -179°; hydrogen bond N8-H···O1 2.01 Å | 0.00
2: O1-C2-N3-C4 144°; C2-N3-C4-C5 136°; O1-C2-N9-C10 153° | 17.94

O=C(Nc1cncc(B(O)O)c1)c1ccco1:

1: O1-C2-N3-C4 1°; C2-N3-C4-C5 -5°; C7-C8-B9-O10 0°; C8-B9-O10-H21 -180°; C8-B9-O11-H22 0° | 0.00
2: O1-C2-N3-C4 -1°; C2-N3-C4-C5 -177°; C7-C8-B9-O10 -179°; C8-B9-O10-H21 -180°; C8-B9-O11-H22 -180° | 1.34
3: O1-C2-N3-C4 -1°; C2-N3-C4-C5 0°; C7-C8-B9-O10 179°; C8-B9-O10-H21 180°; C8-B9-O11-H22 180° | 3.25
4: O1-C2-N3-C4 1°; C2-N3-C4-C5 -173°; C7-C8-B9-O10 -180°; C8-B9-O10-H21 -180°; C8-B9-O11-H22 -180° | 17.05
5: O1-C2-N3-C4 -156°; C2-N3-C4-C5 37°; C7-C8-B9-O10 -150°; C8-B9-O10-H21 6°; C8-B9-O11-H22 5° | 31.84

O=C(Nc1cncc(Cc2nc[nH]n2)c1)C1CCCCC1:

1: O1-C2-N3-C4 0°; C2-N3-C4-C5 -179°; C7-C8-C9-C10 -91°; C8-C9-C10-N11 69°; O1-C2-C16-C17 -59°; C2 on C16 equatorial | 0.00
2: O1-C2-N3-C4 -1°; C2-N3-C4-C5 -176°; C7-C8-C9-C10 -66°; C8-C9-C10-N11 76°; O1-C2-C16-C17 62°; C2 on C16 equatorial | 0.20
3: O1-C2-N3-C4 4°; C2-N3-C4-C5 163°; C7-C8-C9-C10 -139°; C8-C9-C10-N11 -83°; O1-C2-C16-C17 56°; C2 on C16 equatorial | 0.91
4: O1-C2-N3-C4 -2°; C2-N3-C4-C5 -178°; C7-C8-C9-C10 104°; C8-C9-C10-N11 73°; O1-C2-C16-C17 -42°; C2 on C16 equatorial | 0.98
5: O1-C2-N3-C4 -1°; C2-N3-C4-C5 5°; C7-C8-C9-C10 120°; C8-C9-C10-N11 71°; O1-C2-C16-C17 71°; C2 on C16 equatorial | 1.14

O=C(Nc1cncc(N(C(=O)O)c2ccccc2)n1)c1cnsc1:

1: O1-C2-N3-C4 1°; C2-N3-C4-C5 0°; C7-C8-N9-C10 -178°; C8-N9-C10-O11 180°; N9-C10-O12-H28 -1°; hydrogen bond O12-H···N19 1.67 Å | 0.00
2: O1-C2-N3-C4 0°; C2-N3-C4-C5 2°; C7-C8-N9-C10 25°; C8-N9-C10-O11 2°; N9-C10-O12-H28 -180° | 2.46
3: O1-C2-N3-C4 1°; C2-N3-C4-C5 5°; C7-C8-N9-C10 25°; C8-N9-C10-O11 1°; N9-C10-O12-H28 180° | 4.08
4: O1-C2-N3-C4 -1°; C2-N3-C4-C5 -2°; C7-C8-N9-C10 50°; C8-N9-C10-O11 -179°; N9-C10-O12-H28 180° | 7.45
5: O1-C2-N3-C4 0°; C2-N3-C4-C5 5°; C7-C8-N9-C10 135°; C8-N9-C10-O11 -10°; N9-C10-O12-H28 179° | 10.65